## Conformers (computed, isolated molecules, atoms numbered as in the SMILES, hydrogens last, ±0.4 kJ/mol)

### CC(=O)NCOC(=O)[C@H](N)C=O

conformer	shape	ΔE (kJ/mol)
1	C1-C2-N4-C5 -174°; C2-N4-C5-O6 86°; N4-C5-O6-C7 68°; C5-O6-C7-O8 1°; O6-C7-C9-N10 -171°; hydrogen bond N10-H···O12 2.21 Å; hydrogen bond N10-H···O8 2.25 Å	0.00
2	C1-C2-N4-C5 -178°; C2-N4-C5-O6 92°; N4-C5-O6-C7 68°; C5-O6-C7-O8 -2°; O6-C7-C9-N10 158°	10.06
3	C1-C2-N4-C5 -177°; C2-N4-C5-O6 88°; N4-C5-O6-C7 68°; C5-O6-C7-O8 -2°; O6-C7-C9-N10 -39°	11.38
4	C1-C2-N4-C5 -173°; C2-N4-C5-O6 84°; N4-C5-O6-C7 -178°; C5-O6-C7-O8 -3°; O6-C7-C9-N10 -176°; hydrogen bond N10-H···O8 2.26 Å; hydrogen bond N10-H···O12 2.20 Å	11.79
5	C1-C2-N4-C5 -172°; C2-N4-C5-O6 85°; N4-C5-O6-C7 175°; C5-O6-C7-O8 4°; O6-C7-C9-N10 -159°	13.53

### Cc1ccc(CNC(=O)[C@H](N)C(C)(C)C)cc1

conformer	shape	ΔE (kJ/mol)
1	C4-C5-C6-N7 -93°; C5-C6-N7-C8 -81°; C6-N7-C8-O9 -12°; N7-C8-C10-N11 24°; C8-C10-N11-H27 63°	0.00
2	C4-C5-C6-N7 103°; C5-C6-N7-C8 159°; C6-N7-C8-O9 -5°; N7-C8-C10-N11 22°; C8-C10-N11-H27 -180°	6.03
3	C4-C5-C6-N7 -96°; C5-C6-N7-C8 -87°; C6-N7-C8-O9 -4°; N7-C8-C10-N11 0°; C8-C10-N11-H27 -92°; hydrogen bond N7-H···N11 2.07 Å	6.91
4	C4-C5-C6-N7 102°; C5-C6-N7-C8 89°; C6-N7-C8-O9 6°; N7-C8-C10-N11 -9°; C8-C10-N11-H27 159°	7.04
5	C4-C5-C6-N7 -86°; C5-C6-N7-C8 81°; C6-N7-C8-O9 13°; N7-C8-C10-N11 -136°; C8-C10-N11-H27 -43°	7.95

### CC(=O)N/C=N\C(=O)CCO

conformer	shape	ΔE (kJ/mol)
1	C1-C2-N4-C5 -180°; C2-N4-C5-N6 180°; C5-N6-C7-O8 2°; N6-C7-C9-C10 -39°; C7-C9-C10-O11 73°; hydrogen bond N4-H···O8 1.85 Å; hydrogen bond O11-H···N6 2.03 Å	0.00
2	C1-C2-N4-C5 180°; C2-N4-C5-N6 -180°; C5-N6-C7-O8 0°; N6-C7-C9-C10 -175°; C7-C9-C10-O11 -63°; hydrogen bond N4-H···O8 1.87 Å; hydrogen bond O11-H···O8 2.16 Å	0.06
3	C1-C2-N4-C5 -179°; C2-N4-C5-N6 -180°; C5-N6-C7-O8 -1°; N6-C7-C9-C10 -175°; C7-C9-C10-O11 -64°; hydrogen bond N4-H···O8 1.87 Å; hydrogen bond O11-H···O8 2.16 Å	1.68
4	C1-C2-N4-C5 178°; C2-N4-C5-N6 -179°; C5-N6-C7-O8 -102°; N6-C7-C9-C10 -140°; C7-C9-C10-O11 65°; hydrogen bond N4-H···O11 1.99 Å	9.70

### C[C@H]1CCO[C@@H]1CNc1ccc2c(c1C(F)F)CCC2

conformer	shape	ΔE (kJ/mol)
1	O5-C6-C7-N8 -54°; C6-C7-N8-C9 -179°; C7-N8-C9-C10 12°; C13-C14-C15-F16 -127°	0.00
2	O5-C6-C7-N8 59°; C6-C7-N8-C9 -180°; C7-N8-C9-C10 -4°; C13-C14-C15-F16 106°	2.66
3	O5-C6-C7-N8 52°; C6-C7-N8-C9 -177°; C7-N8-C9-C10 -8°; C13-C14-C15-F16 -12°	4.43
4	O5-C6-C7-N8 61°; C6-C7-N8-C9 -176°; C7-N8-C9-C10 105°; C13-C14-C15-F16 45°	8.73
5	O5-C6-C7-N8 -59°; C6-C7-N8-C9 176°; C7-N8-C9-C10 -103°; C13-C14-C15-F16 70°	9.30

### O=C(C[N+](=O)[O-])SCc1ccccc1

conformer	shape	ΔE (kJ/mol)
1	O1-C2-C3-N4 16°; C2-C3-N4-O5 -97°; O1-C2-S7-C8 3°; C2-S7-C8-C9 -172°; S7-C8-C9-C10 -93°	0.00
2	O1-C2-C3-N4 -152°; C2-C3-N4-O5 -87°; O1-C2-S7-C8 4°; C2-S7-C8-C9 178°; S7-C8-C9-C10 -86°	1.52
3	O1-C2-C3-N4 -91°; C2-C3-N4-O5 -90°; O1-C2-S7-C8 2°; C2-S7-C8-C9 179°; S7-C8-C9-C10 -83°	4.78

### O=C(CCCO)[C@H](O)S

conformer	shape	ΔE (kJ/mol)
1	O1-C2-C3-C4 -20°; C2-C3-C4-C5 -66°; C3-C4-C5-O6 -56°; C4-C5-O6-H16 180°; O1-C2-C7-O8 15°; hydrogen bond O8-H···O1 2.01 Å	0.00
2	O1-C2-C3-C4 13°; C2-C3-C4-C5 -176°; C3-C4-C5-O6 -60°; C4-C5-O6-H16 -179°; O1-C2-C7-O8 23°; hydrogen bond O8-H···O1 2.05 Å	1.42
3	O1-C2-C3-C4 -72°; C2-C3-C4-C5 -178°; C3-C4-C5-O6 63°; C4-C5-O6-H16 180°; O1-C2-C7-O8 19°; hydrogen bond O8-H···O1 2.04 Å	3.23
4	O1-C2-C3-C4 -12°; C2-C3-C4-C5 70°; C3-C4-C5-O6 -88°; C4-C5-O6-H16 43°; O1-C2-C7-O8 20°; hydrogen bond O6-H···O1 1.90 Å; hydrogen bond O8-H···O1 2.05 Å	3.37
5	O1-C2-C3-C4 -52°; C2-C3-C4-C5 -79°; C3-C4-C5-O6 54°; C4-C5-O6-H16 178°; O1-C2-C7-O8 12°; hydrogen bond O8-H···O1 2.02 Å	3.97

19
O=C(CCCO)[C@H](O)S conformer 1, 0.00 kJ/mol
O -0.765 -1.487 0.368
C -0.029 -0.856 -0.363
C 0.913 0.209 0.129
C 0.536 0.756 1.498
C -0.774 1.514 1.486
O -0.670 2.545 0.507
C -0.054 -1.183 -1.852
O -1.172 -1.935 -2.168
S 1.531 -1.996 -2.278
H 0.954 1.009 -0.611
H 1.910 -0.236 0.152
H 1.328 1.426 1.833
H 0.460 -0.059 2.216
H -0.958 1.941 2.475
H -1.598 0.839 1.245
H -1.496 3.030 0.488
H -0.041 -0.265 -2.440
H -1.493 -2.285 -1.323
H 1.420 -2.966 -1.361

19
O=C(CCCO)[C@H](O)S conformer 2, 1.42 kJ/mol
O 1.080 1.817 0.246
C 0.087 1.178 0.526
C -0.350 -0.051 -0.216
C 0.725 -0.605 -1.134
C 0.229 -1.787 -1.935
O -0.164 -2.802 -1.018
C -0.769 1.664 1.690
O -0.566 3.015 1.914
S -0.377 0.594 3.126
H -1.237 0.238 -0.792
H -0.685 -0.802 0.500
H 1.589 -0.910 -0.542
H 1.066 0.172 -1.817
H 1.024 -2.149 -2.592
H -0.619 -1.487 -2.559
H -0.462 -3.565 -1.514
H -1.826 1.476 1.504
H 0.307 3.209 1.545
H 0.947 0.795 3.069

19
O=C(CCCO)[C@H](O)S conformer 3, 3.23 kJ/mol
O 1.768 -0.415 -1.442
C 1.012 0.291 -0.806
C 0.359 -0.152 0.471
C -0.726 -1.183 0.147
C -1.460 -1.636 1.388
O -2.112 -0.501 1.942
C 0.694 1.674 -1.349
O 0.990 1.760 -2.696
S 1.614 2.861 -0.294
H 1.120 -0.605 1.108
H -0.073 0.697 0.995
H -1.452 -0.754 -0.548
H -0.272 -2.045 -0.342
H -0.752 -2.062 2.105
H -2.187 -2.407 1.124
H -2.587 -0.773 2.728
H -0.353 1.927 -1.175
H 1.610 1.036 -2.869
H 2.809 2.286 -0.486

19
O=C(CCCO)[C@H](O)S conformer 4, 3.37 kJ/mol
O -1.049 -0.520 -0.925
C -0.248 -0.858 -0.074
C 0.942 -0.040 0.343
C 1.289 1.152 -0.545
C 0.314 2.327 -0.494
O -0.753 2.234 -1.413
C -0.486 -2.196 0.616
O -1.317 -3.002 -0.140
S -1.120 -1.832 2.298
H 0.760 0.285 1.370
H 1.790 -0.728 0.405
H 2.266 1.510 -0.216
H 1.400 0.837 -1.584
H 0.846 3.241 -0.751
H -0.060 2.446 0.531
H -1.077 1.327 -1.388
H 0.456 -2.712 0.799
H -1.816 -2.405 -0.716
H -2.136 -1.065 1.883